# Acidities of CC1(S(C)(=O)=O)OCCO1 (computed, isolated molecules, 298.15 K, ±0.02 eV)

ion formed                 atom  deprotonation enthalpy (eV)
[CH2-]S(=O)(=O)C1(C)OCCO1  C     15.767